**Conformers, calculated (isolated molecules, atoms numbered as in the SMILES, hydrogens last, ±0.4 kJ/mol)**

CC(=O)[C@H](Br)Cc1cncc(C(C)(C)C)c1:

conformer	shape	ΔE (kJ/mol)
1	C1-C2-C4-Br5 -84°; C2-C4-C6-C7 -70°; C4-C6-C7-C8 -86°; C10-C11-C12-C13 -1°	0.0
2	C1-C2-C4-Br5 -82°; C2-C4-C6-C7 -70°; C4-C6-C7-C8 -84°; C10-C11-C12-C13 -58°	0.8
3	C1-C2-C4-Br5 -83°; C2-C4-C6-C7 -71°; C4-C6-C7-C8 99°; C10-C11-C12-C13 1°	4.5
4	C1-C2-C4-Br5 -73°; C2-C4-C6-C7 -176°; C4-C6-C7-C8 81°; C10-C11-C12-C13 -119°	5.2

CC(=O)[C@](C#N)(CO)[C@]12OCCC[C@H](P(C)C)[C@H]1SCO2:

conformer	shape	ΔE (kJ/mol)
1	C1-C2-C4-C5 -21°; C2-C4-C7-O8 -62°; C4-C7-O8-H27 47°; C2-C4-C9-O10 -54°; C13-C14-P15-C16 62°; hydrogen bond O8-H···O3 1.92 Å	0.0
2	C1-C2-C4-C5 -32°; C2-C4-C7-O8 -65°; C4-C7-O8-H27 65°; C2-C4-C9-O10 173°; C13-C14-P15-C16 -161°; hydrogen bond O8-H···O3 2.04 Å	1.2
3	C1-C2-C4-C5 -56°; C2-C4-C7-O8 -66°; C4-C7-O8-H27 65°; C2-C4-C9-O10 34°; C13-C14-P15-C16 58°; hydrogen bond O8-H···O3 2.08 Å	6.5
4	C1-C2-C4-C5 -37°; C2-C4-C7-O8 -62°; C4-C7-O8-H27 64°; C2-C4-C9-O10 177°; C13-C14-P15-C16 -68°; hydrogen bond O8-H···O3 1.98 Å	6.6
5	C1-C2-C4-C5 150°; C2-C4-C7-O8 168°; C4-C7-O8-H27 54°; C2-C4-C9-O10 65°; C13-C14-P15-C16 77°; hydrogen bond O8-H···O21 1.97 Å	10.4

CC(=O)[C@](C#N)(CO)[C@]12OCCC[C@H](P(C)C)[C@@H]1SCO2:

conformer	shape	ΔE (kJ/mol)
1	C1-C2-C4-C5 154°; C2-C4-C7-O8 54°; C4-C7-O8-H27 73°; C2-C4-C9-O10 -40°; C13-C14-P15-C16 31°	0.0
2	C1-C2-C4-C5 -24°; C2-C4-C7-O8 -63°; C4-C7-O8-H27 51°; C2-C4-C9-O10 -58°; C13-C14-P15-C16 136°; hydrogen bond O8-H···O3 1.89 Å	0.9
3	C1-C2-C4-C5 -65°; C2-C4-C7-O8 69°; C4-C7-O8-H27 -73°; C2-C4-C9-O10 -65°; C13-C14-P15-C16 72°; hydrogen bond O8-H···O3 2.15 Å	7.1
4	C1-C2-C4-C5 169°; C2-C4-C7-O8 44°; C4-C7-O8-H27 70°; C2-C4-C9-O10 -55°; C13-C14-P15-C16 133°	9.6
5	C1-C2-C4-C5 -46°; C2-C4-C7-O8 61°; C4-C7-O8-H27 -77°; C2-C4-C9-O10 -70°; C13-C14-P15-C16 96°; hydrogen bond O8-H···O3 2.19 Å	17.8

CC(=O)[C@](C#N)(CO)[C@]12OCCC[C@@H](P(C)C)[C@H]1SCO2:

conformer	shape	ΔE (kJ/mol)
1	C1-C2-C4-C5 -32°; C2-C4-C7-O8 -66°; C4-C7-O8-H27 64°; C2-C4-C9-O10 173°; C13-C14-P15-C16 -174°; hydrogen bond O8-H···O3 2.06 Å	0.0
2	C1-C2-C4-C5 158°; C2-C4-C7-O8 -62°; C4-C7-O8-H27 -49°; C2-C4-C9-O10 68°; C13-C14-P15-C16 59°; hydrogen bond O8-H···O10 1.94 Å	1.9
3	C1-C2-C4-C5 -31°; C2-C4-C7-O8 52°; C4-C7-O8-H27 -74°; C2-C4-C9-O10 174°; C13-C14-P15-C16 -173°; hydrogen bond O8-H···O3 2.25 Å	5.1
4	C1-C2-C4-C5 -11°; C2-C4-C7-O8 65°; C4-C7-O8-H27 -164°; C2-C4-C9-O10 70°; C13-C14-P15-C16 -63°	5.7
5	C1-C2-C4-C5 -20°; C2-C4-C7-O8 63°; C4-C7-O8-H27 72°; C2-C4-C9-O10 -180°; C13-C14-P15-C16 86°	12.9

CC(=O)[C@](C#N)(CO)[C@]12OCCC[C@@H](P(C)C)[C@@H]1SCO2:

conformer	shape	ΔE (kJ/mol)
1	C1-C2-C4-C5 -26°; C2-C4-C7-O8 62°; C4-C7-O8-H27 72°; C2-C4-C9-O10 -75°; C13-C14-P15-C16 -152°	0.0
2	C1-C2-C4-C5 169°; C2-C4-C7-O8 166°; C4-C7-O8-H27 81°; C2-C4-C9-O10 -40°; C13-C14-P15-C16 53°	0.0
3	C1-C2-C4-C5 153°; C2-C4-C7-O8 53°; C4-C7-O8-H27 68°; C2-C4-C9-O10 -44°; C13-C14-P15-C16 -158°	6.1
4	C1-C2-C4-C5 -17°; C2-C4-C7-O8 49°; C4-C7-O8-H27 -77°; C2-C4-C9-O10 150°; C13-C14-P15-C16 35°; hydrogen bond O8-H···O3 2.27 Å	7.4
5	C1-C2-C4-C5 -15°; C2-C4-C7-O8 176°; C4-C7-O8-H27 60°; C2-C4-C9-O10 83°; C13-C14-P15-C16 45°	8.8

CC(=O)[C@H](C#N)[P@@](C)c1c(F)ncnc1N(C)C:

conformer	shape	ΔE (kJ/mol)
1	C1-C2-C4-C5 6°; C2-C4-P7-C8 66°; C4-P7-C9-C10 -134°; N14-C15-N16-C17 -131°	0.0
2	C1-C2-C4-C5 -36°; C2-C4-P7-C8 70°; C4-P7-C9-C10 -135°; N14-C15-N16-C17 -129°	1.7
3	C1-C2-C4-C5 22°; C2-C4-P7-C8 -68°; C4-P7-C9-C10 -109°; N14-C15-N16-C17 -136°	2.2
4	C1-C2-C4-C5 -17°; C2-C4-P7-C8 -78°; C4-P7-C9-C10 -135°; N14-C15-N16-C17 -119°	2.7